**Calculated isomers (gas phase, 298.15 K)**

C7H12O4 (±0.009 eV):

isomer: ΔH relative to the lowest isomer listed (eV)
- O=C(/C=C(\O)CO)CCCO: 0.000
- O=C(/C=C(/O)CO)CCCO: 0.224

C19H34N4O (±0.015 eV):

- CN[C@@H]1NN[C@@H]2CC[C@H]3[C@@H](NC(=O)C4CCCCCC4)CCC[C@@]123: 0.000
- CN[C@@H]1NN[C@@H]2CC[C@@H]3[C@H](NC(=O)C4CCCCCC4)CCC[C@]132: 0.195
- CN[C@@H]1NN[C@@H]2CC[C@@H]3[C@@H](NC(=O)C4CCCCCC4)CCC[C@@]132: 0.516
- CN[C@@H]1NN[C@@H]2CC[C@H]3[C@@H](NC(=O)C4CCCCCC4)CCC[C@]123: 1.574

C10H11NO (±0.02 eV):

- CO/C=C/C=N\c1ccccc1: 0.000
- C/C=C/C=N/Oc1ccccc1: 0.819

C6H11NO4S (±0.02 eV):

- CS(=O)(=O)C[C@@H](CC=O)C(N)=O: 0.000
- CS(=O)(=O)[C@@H](CC=O)CC(N)=O: 0.025
- C[S@@](=O)CN(C=O)CCC(=O)O: 0.321
- C/N=C(\CC(=O)O)CS(C)(=O)=O: 0.364
- CC(=O)OCN(C=O)C[S@@](C)=O: 0.517
- C/N=C(/CS(C)(=O)=O)OC(C)=O: 0.524
- C/N=C(\CCC(=O)O)S(C)(=O)=O: 0.541
- COC(=O)CN(C=O)C[S@@](C)=O: 0.829
- CC(=O)OC/C=N/CS(C)(=O)=O: 0.886
- C/N=C(\CC(=O)OC)S(C)(=O)=O: 1.083
- CS(=O)(=O)CN(C=O)C[C@@H]1CO1: 1.729
- CC(=O)C[C@@H](CS(C)(=O)=O)N=O: 2.668

C9H11NO3 (±0.02 eV):

- NCc1cccc(C(=O)OCO)c1: 0.000
- Nc1cccc(C(=O)OCCO)c1: 0.003
- NCCOC(=O)c1cccc(O)c1: 0.069
- NCOC(=O)c1cccc(CO)c1: 0.087
- O=C(CO)Nc1cccc(CO)c1: 0.180
- COCOC(=O)c1cccc(N)c1: 0.317
- COc1cccc(C(=O)OCN)c1: 0.340
- O=[N+]([O-])Cc1cccc(CCO)c1: 2.981
- O=[N+]([O-])CCc1cccc(CO)c1: 2.986
- O=[N+]([O-])c1cccc(CCCO)c1: 2.992
- COc1cccc(CC[N+](=O)[O-])c1: 3.233
- COCCc1cccc([N+](=O)[O-])c1: 3.419

C9H14O (±0.009 eV):

- C=C(C)/C=C(/CO)C1CC1: 0.000
- C=C(C)/C=C(\CO)C1CC1: 0.041